**Conformers, calculated (gas phase, atoms numbered as in the SMILES, hydrogens last, ±0.4 kJ/mol)**

CS(=O)(=O)CCCO

{"conformer": "1", "shape": "C1-S2-C5-C6 169°; S2-C5-C6-C7 56°; C5-C6-C7-O8 47°; C6-C7-O8-H18 -88°; hydrogen bond O8-H···O4 2.10 Å", "delta_e_kj_per_mol": 0.0}
{"conformer": "2", "shape": "C1-S2-C5-C6 52°; S2-C5-C6-C7 60°; C5-C6-C7-O8 -80°; C6-C7-O8-H18 81°; hydrogen bond O8-H···O3 1.92 Å", "delta_e_kj_per_mol": 0.7}
{"conformer": "3", "shape": "C1-S2-C5-C6 107°; S2-C5-C6-C7 -80°; C5-C6-C7-O8 55°; C6-C7-O8-H18 42°; hydrogen bond O8-H···O4 2.12 Å", "delta_e_kj_per_mol": 5.7}
{"conformer": "4", "shape": "C1-S2-C5-C6 -176°; S2-C5-C6-C7 -75°; C5-C6-C7-O8 83°; C6-C7-O8-H18 -66°; hydrogen bond O8-H···O3 1.93 Å", "delta_e_kj_per_mol": 5.7}
{"conformer": "5", "shape": "C1-S2-C5-C6 179°; S2-C5-C6-C7 -178°; C5-C6-C7-O8 59°; C6-C7-O8-H18 70°", "delta_e_kj_per_mol": 8.2}

CS(=O)(=O)CCCP(=O)(O)O

{"conformer": "1", "shape": "C1-S2-C5-C6 -170°; S2-C5-C6-C7 -63°; C5-C6-C7-P8 -59°; C6-C7-P8-O9 -47°; C7-P8-O10-H21 125°; hydrogen bond O11-H···O4 1.78 Å", "delta_e_kj_per_mol": 0.0}
{"conformer": "2", "shape": "C1-S2-C5-C6 -168°; S2-C5-C6-C7 -62°; C5-C6-C7-P8 -58°; C6-C7-P8-O9 -164°; C7-P8-O10-H21 -124°; hydrogen bond O11-H···O3 1.80 Å", "delta_e_kj_per_mol": 3.9}
{"conformer": "3", "shape": "C1-S2-C5-C6 65°; S2-C5-C6-C7 123°; C5-C6-C7-P8 -57°; C6-C7-P8-O9 75°; C7-P8-O10-H21 83°; hydrogen bond O10-H···O4 1.82 Å", "delta_e_kj_per_mol": 4.8}
{"conformer": "4", "shape": "C1-S2-C5-C6 -52°; S2-C5-C6-C7 -57°; C5-C6-C7-P8 -60°; C6-C7-P8-O9 -166°; C7-P8-O10-H21 -124°; hydrogen bond O11-H···O4 1.83 Å", "delta_e_kj_per_mol": 8.6}
{"conformer": "5", "shape": "C1-S2-C5-C6 173°; S2-C5-C6-C7 -123°; C5-C6-C7-P8 65°; C6-C7-P8-O9 166°; C7-P8-O10-H21 -148°; hydrogen bond O11-H···O3 1.78 Å", "delta_e_kj_per_mol": 8.7}

CS(=O)(=O)CCCc1ccc(F)cc1

{"conformer": "1", "shape": "C1-S2-C5-C6 -171°; S2-C5-C6-C7 -72°; C5-C6-C7-C8 -59°; C6-C7-C8-C9 102°", "delta_e_kj_per_mol": 0.0}
{"conformer": "2", "shape": "C1-S2-C5-C6 -61°; S2-C5-C6-C7 -70°; C5-C6-C7-C8 -58°; C6-C7-C8-C9 100°", "delta_e_kj_per_mol": 3.4}
{"conformer": "3", "shape": "C1-S2-C5-C6 -70°; S2-C5-C6-C7 -178°; C5-C6-C7-C8 -64°; C6-C7-C8-C9 105°", "delta_e_kj_per_mol": 4.7}
{"conformer": "4", "shape": "C1-S2-C5-C6 -180°; S2-C5-C6-C7 -180°; C5-C6-C7-C8 -180°; C6-C7-C8-C9 89°", "delta_e_kj_per_mol": 6.8}

CS(=O)(=O)OCCCC=O

{"conformer": "1", "shape": "C1-S2-O5-C6 79°; S2-O5-C6-C7 114°; O5-C6-C7-C8 -67°; C6-C7-C8-C9 -67°; C7-C8-C9-O10 -10°", "delta_e_kj_per_mol": 0.0}
{"conformer": "2", "shape": "C1-S2-O5-C6 -152°; S2-O5-C6-C7 -68°; O5-C6-C7-C8 -52°; C6-C7-C8-C9 -66°; C7-C8-C9-O10 -3°", "delta_e_kj_per_mol": 1.5}
{"conformer": "3", "shape": "C1-S2-O5-C6 177°; S2-O5-C6-C7 122°; O5-C6-C7-C8 -65°; C6-C7-C8-C9 -67°; C7-C8-C9-O10 -10°", "delta_e_kj_per_mol": 2.9}
{"conformer": "4", "shape": "C1-S2-O5-C6 80°; S2-O5-C6-C7 -169°; O5-C6-C7-C8 50°; C6-C7-C8-C9 60°; C7-C8-C9-O10 -1°", "delta_e_kj_per_mol": 4.2}

C[S@@](=O)CCCBr

{"conformer": "1", "shape": "C1-S2-C4-C5 -172°; S2-C4-C5-C6 -66°; C4-C5-C6-Br7 -64°", "delta_e_kj_per_mol": 0.0}
{"conformer": "2", "shape": "C1-S2-C4-C5 -174°; S2-C4-C5-C6 176°; C4-C5-C6-Br7 64°", "delta_e_kj_per_mol": 1.2}
{"conformer": "3", "shape": "C1-S2-C4-C5 -171°; S2-C4-C5-C6 80°; C4-C5-C6-Br7 67°", "delta_e_kj_per_mol": 2.2}
{"conformer": "4", "shape": "C1-S2-C4-C5 -67°; S2-C4-C5-C6 -162°; C4-C5-C6-Br7 -64°", "delta_e_kj_per_mol": 3.2}
{"conformer": "5", "shape": "C1-S2-C4-C5 -173°; S2-C4-C5-C6 -177°; C4-C5-C6-Br7 -63°", "delta_e_kj_per_mol": 4.6}

C[S@@](=O)CCCC(F)F

{"conformer": "1", "shape": "C1-S2-C4-C5 -175°; S2-C4-C5-C6 175°; C4-C5-C6-C7 180°; C5-C6-C7-F8 -64°", "delta_e_kj_per_mol": 0.0}
{"conformer": "2", "shape": "C1-S2-C4-C5 -174°; S2-C4-C5-C6 169°; C4-C5-C6-C7 63°; C5-C6-C7-F8 48°", "delta_e_kj_per_mol": 1.1}
{"conformer": "3", "shape": "C1-S2-C4-C5 -177°; S2-C4-C5-C6 77°; C4-C5-C6-C7 -179°; C5-C6-C7-F8 -178°", "delta_e_kj_per_mol": 1.1}
{"conformer": "4", "shape": "C1-S2-C4-C5 -171°; S2-C4-C5-C6 -66°; C4-C5-C6-C7 -73°; C5-C6-C7-F8 67°", "delta_e_kj_per_mol": 1.5}
{"conformer": "5", "shape": "C1-S2-C4-C5 -66°; S2-C4-C5-C6 -159°; C4-C5-C6-C7 -68°; C5-C6-C7-F8 65°", "delta_e_kj_per_mol": 2.4}